Computed deprotonation enthalpies (isolated molecules, 298.15 K, machine-learned potential, ±0.5 kcal/mol)

CN(C)C1CCNCC1:

| ion formed | atom | deprotonation enthalpy (kcal/mol) |
| --- | --- | --- |
| CN(C)C1CC[N-]CC1 | N | 388.6 |

CN(C)N1CCC(C#N)CC1:

| ion formed | atom | deprotonation enthalpy (kcal/mol) |
| --- | --- | --- |
| CN(C)N1CC[C-](C#N)CC1 | C | 373.0 |

CN(C)N1CCC(C(=O)O)CC1:

| ion formed | atom | deprotonation enthalpy (kcal/mol) |
| --- | --- | --- |
| CN(C)N1CCC(C(=O)[O-])CC1 | O | 343.6 |
| CN(C)N1CC[C-](C(=O)O)CC1 | C | 366.3 |

CN(C)N1CCC(C=O)CC1:

| ion formed | atom | deprotonation enthalpy (kcal/mol) |
| --- | --- | --- |
| CN(C)N1CC[C-](C=O)CC1 | C | 361.2 |

CN(C)N1CCC(CN)CC1:

| ion formed | atom | deprotonation enthalpy (kcal/mol) |
| --- | --- | --- |
| CN(C)N1CCC(C[NH-])CC1 | N | 394.0 |

CN(C)N1CCC(CO)CC1:

| ion formed | atom | deprotonation enthalpy (kcal/mol) |
| --- | --- | --- |
| CN(C)N1CCC(C[O-])CC1 | O | 373.7 |

CN(C)N1CCC(N)CC1:

| ion formed | atom | deprotonation enthalpy (kcal/mol) |
| --- | --- | --- |
| CN(C)N1CCC([NH-])CC1 | N | 392.0 |

CN(C)N1CCC(O)CC1:

| ion formed | atom | deprotonation enthalpy (kcal/mol) |
| --- | --- | --- |
| CN(C)N1CCC([O-])CC1 | O | 371.4 |

CN(C)N1CCC(S(C)(=O)=O)CC1:

| ion formed | atom | deprotonation enthalpy (kcal/mol) |
| --- | --- | --- |
| [CH2-]S(=O)(=O)C1CCN(N(C)C)CC1 | C | 364.8 |
| CN(C)N1CC[C-](S(C)(=O)=O)CC1 | C | 367.1 |